A distorted molecule, computed positions (Å) and forces (eV/Å, ±0.009). Atoms in the order of the SMILES, hydrogens last

## COCCCN[N+](=O)[O-]

Energy above the relaxed shape: 0.586 eV

Positions:
C1 0.568 -0.825 2.473
O2 0.077 -0.076 1.381
C3 -0.987 -0.738 0.721
C4 -1.465 0.116 -0.434
C5 -0.437 0.294 -1.541
N6 0.638 1.149 -1.060
N7 1.745 1.292 -1.763
O8 1.565 1.042 -3.070
O9 2.768 1.636 -1.353
H10 -0.219 -0.991 3.213
H11 0.952 -1.794 2.141
H12 1.372 -0.254 2.925
H13 -1.804 -0.911 1.430
H14 -0.643 -1.715 0.358
H15 -2.344 -0.365 -0.864
H16 -1.777 1.091 -0.059
H17 -0.048 -0.676 -1.864
H18 -0.890 0.770 -2.407
H19 0.945 0.982 -0.110

Forces:
C1 -0.006 -0.046 -0.012
O2 0.023 0.014 -0.001
C3 0.006 -0.026 0.005
C4 0.059 0.024 0.068
C5 -0.036 -0.076 -0.277
N6 -0.050 0.074 2.106
N7 -3.119 -2.052 -8.530
O8 0.294 0.563 3.391
O9 3.278 1.341 2.826
H10 -0.004 0.000 0.005
H11 -0.006 0.018 0.009
H12 0.010 0.012 0.003
H13 -0.006 -0.004 0.000
H14 -0.014 0.019 0.007
H15 0.028 0.017 -0.025
H16 -0.021 0.004 0.006
H17 0.051 0.087 -0.003
H18 0.074 0.001 0.017
H19 -0.560 0.027 0.408